Bonds broken and formed, computed (gas phase, 298.15 K, bond dissociation enthalpies in kcal/mol, from a machine-learned potential, ±0.6 kcal/mol)

O=C(O)c1cccc(C=CC[N+](=O)[O-])c1 + O (water) → O=[N+]([O-])CO + C=Cc1cccc(C(=O)O)c1; broken C-C in O=C(O)c1cccc(C=CC[N+](=O)[O-])c1 100.6, O-H in O (water) 118.6; formed C-O in O=[N+]([O-])CO 96.5, C-H in C=Cc1cccc(C(=O)O)c1 110.9; ΔH 219.2 - 207.4 = 11.8 kcal/mol

O=CCC=Cc1cccc(O)c1 + C (methane) → Cc1cccc(O)c1 + C=CCC=O; broken C-C in O=CCC=Cc1cccc(O)c1 116.8, C-H in C (methane) 104.7; formed C-C in Cc1cccc(O)c1 103.2, C-H in C=CCC=O 111.0; ΔH 221.5 - 214.2 = 7.3 kcal/mol

O=CCC=Cc1cccc([N+](=O)[O-])c1 + S (hydrogen sulfide) → O=CCC=CS + O=[N+]([O-])c1ccccc1 (nitrobenzene); broken C-C in O=CCC=Cc1cccc([N+](=O)[O-])c1 117.5, S-H in S (hydrogen sulfide) 90.9; formed C-S in O=CCC=CS 87.2, C-H in O=[N+]([O-])c1ccccc1 (nitrobenzene) 113.5; ΔH 208.4 - 200.7 = 7.7 kcal/mol